Conformers of CC#C/C=C/C[C@@H]1CO1 (computed, gas phase, atoms numbered as in the SMILES, hydrogens last, ±0.004 eV):

conformer	shape	ΔE (eV)
1	C4-C5-C6-C7 121°; C5-C6-C7-C8 145°	0.000
2	C4-C5-C6-C7 -122°; C5-C6-C7-C8 27°	0.002
3	C4-C5-C6-C7 -116°; C5-C6-C7-C8 -90°	0.003
4	C4-C5-C6-C7 116°; C5-C6-C7-C8 -95°	0.015
5	C4-C5-C6-C7 -12°; C5-C6-C7-C8 147°	0.019